**Isomers (calculated, gas phase, 298.15 K)**

C10H14N2O2 (±0.2 kcal/mol)

isomer	relative enthalpy (kcal/mol)
CC(=O)N[C@H]1CC[C@@]2(C#N)OC[C@H]2C1	0.0
CC(=O)N[C@H]1CC[C@]2(C#N)OC[C@@H]2C1	0.6
CC(=O)N[C@H]1CC[C@]2(C#N)OC[C@H]2C1	9.6
CC(=O)N[C@H]1CC[C@@]2(C#N)OC[C@@H]2C1	10.8

C9H18OSi (±0.2 kcal/mol)

isomer	relative enthalpy (kcal/mol)
C[Si](C)(C)/C=C/C=C\CCO	0.0
C[Si](C)(C)/C=C/C=C/CCO	0.2
C[Si](C)(C)/C=C\C=C\CCO	0.8
C[Si](C)(C)/C=C\C=C/CCO	2.2

C4H9FN2S (±0.4 kcal/mol)

isomer	relative enthalpy (kcal/mol)
CCNC(=S)NCF	0.0
CC(C)NC(=S)NF	42.5
FN1CCN(S)CC1	62.7

C13H25N3O3 (±0.8 kcal/mol)

isomer	relative enthalpy (kcal/mol)
CC(=O)N[C@](O)(C1CCCCC1)[C@H]1CCO[C@@H]1NN	0.0
COC(=O)N1CCC[C@H]2CC[C@@H](C)[C@H](NN)[C@]21CO	7.2
NN[C@H]1CCCC[C@H]([C@H](O)[C@@H]2CCO[C@H]2C(N)=O)C1	9.9
CC(=O)[C@]1(CCN)C[C@](NO)(C(C)(C)C)[C@H]1C(N)=O	24.7

C4H7FSi (±0.3 kcal/mol)

isomer	relative enthalpy (kcal/mol)
C=C([SiH3])/C=C\F	0.0
C#C[SiH2]CCF	1.8

C12H19N2OP (±0.7 kcal/mol)

isomer	relative enthalpy (kcal/mol)
Cc1ccc([C@H](N)C(=O)NCP(C)C)cc1	0.0
Cc1ccc(/C(=C/P(C)C)CN)nc1CO	24.6
CNC[P@](C)[C@@]1(CN)COc2ccccc21	28.8
CP(C)C1([C@H](O)c2cccnn2)CCCC1	39.2

C6H10O4 (±0.5 kcal/mol)

isomer	relative enthalpy (kcal/mol)
CCC(=O)OCC(=O)OC	0.0
C=CC(O)(O)CCC(=O)O	2.5
CCCOC(=O)OCC=O	12.3
CO[C@H](CC=O)OC(C)=O	16.3
COC(=O)[C@H]1C[C@@H](O)CO1	17.0
COC[C@H]1COC(=O)[C@@H]1O	20.1

C13H10ClN (±0.2 kcal/mol)

isomer	relative enthalpy (kcal/mol)
N#C[C@@H]1C=C[C@H](c2ccc(Cl)cc2)C=C1	0.0
N#C[C@@H]1C=C[C@@H](c2ccc(Cl)cc2)C=C1	0.3